## Computed bonds broken and formed (isolated molecules, 298.15 K, bond dissociation enthalpies in kcal/mol, ±0.5 kcal/mol)

CC(C)C1CCN(Br)C(=O)C1 + hydrogen chloride (Cl) → CC(Cl)C1CCN(Br)C(=O)C1 + methane (C): ΔH 1.1 kcal/mol
  broken: C-C in CC(C)C1CCN(Br)C(=O)C1 87.6, Cl-H in hydrogen chloride (Cl) 103.0
  formed: C-Cl in CC(Cl)C1CCN(Br)C(=O)C1 84.8, C-H in methane (C) 104.7

CC(=O)CC(O)C(O)C=O + methane (C) → acetone (CC(C)=O) + CC(O)C(O)C=O: ΔH 4.5 kcal/mol
  broken: C-C in CC(=O)CC(O)C(O)C=O 86.3, C-H in methane (C) 104.7
  formed: C-C in acetone (CC(C)=O) 84.2, C-H in CC(O)C(O)C=O 102.3